Isomers, calculated (isolated molecules, 298.15 K):

C16H16 (±0.3 kcal/mol)

isomer: enthalpy above the lowest of these (kcal/mol)
Cc1ccc(/C=C/c2cccc(C)c2)cc1: 0.0
Cc1ccc(/C=C\c2cccc(C)c2)cc1: 2.9

C9H8N2O3 (±0.6 kcal/mol)

N=C(C=O)Cc1ccc([N+](=O)[O-])cc1: 0.0
Nc1ccc(CC(=C=O)[N+](=O)[O-])cc1: 4.9
O=CN1C[C@H]1c1ccc([N+](=O)[O-])cc1: 12.0
O=[N+]([O-])c1ccc(C2=NOCC2)cc1: 22.8

C13H21ClN4O2Si (±0.9 kcal/mol)

C[Si](C)(C)[C@]1(NC(=O)Nc2ccc(Cl)nc2)CCO[C@H]1N: 0.0
C[Si](C)(C)[C@H](N[C@H]1CCOC1)c1ncc(Cl)nc1C(N)=O: 13.5

C13H17Br (±0.2 kcal/mol)

Cc1ccc([C@@H]2CC[C@@H](Br)CC2)cc1: 0.0
Cc1ccc([C@@H]2CC[C@H](Br)CC2)cc1: 0.0

C12H8O2 (±0.6 kcal/mol)

O=C1C=CC(=O)C(c2ccccc2)=C1: 0.0
CC#Cc1cc(=O)c2ccccc2o1: 21.9
C#CCc1cc(=O)c2ccccc2o1: 25.0
C#CCOC(=O)c1cccc(C#C)c1: 57.9

C13H16N2O (±0.3 kcal/mol)

O/N=C/C1(/C=N/c2ccccc2)CCCC1: 0.0
O/N=C\C1(/C=N/c2ccccc2)CCCC1: 1.6
O/N=C/C1(/C=N\c2ccccc2)CCCC1: 4.5
O/N=C\C1(/C=N\c2ccccc2)CCCC1: 5.1

C11H16N8O3S (±0.3 kcal/mol)

CO[C@]1(N)[C@H](NC(C)=O)[C@H](Cc2ncsn2)[C@H]1Oc1nn[nH]n1: 0.0
CO[C@]1(N)[C@@H](NC(C)=O)[C@H](Cc2ncsn2)[C@@H]1Oc1nn[nH]n1: 0.2
CO[C@]1(N)[C@H](NC(C)=O)[C@@H](Cc2ncsn2)[C@H]1Oc1nn[nH]n1: 0.5
CO[C@]1(N)[C@@H](NC(C)=O)[C@@H](Cc2ncsn2)[C@H]1Oc1nn[nH]n1: 0.8

C4H8BClO2 (±0.18 kcal/mol)

OB(O)/C=C/CCCl: 0.0
OB(O)/C=C\CCCl: 0.0